Molecules relaxed and distorted, calculated positions (Å). Atoms in the order of the SMILES, hydrogens last

O=CCC(O)(O)c1ccc(C(F)(F)F)cc1:

0.88 eV higher:
atom x y z
O1 1.85 2.94 2.89
C2 1.21 1.97 3.21
C3 0.52 1.04 2.25
C4 1.13 1.04 0.84
O5 2.42 0.50 1.01
O6 1.18 2.33 0.30
C7 0.30 0.18 -0.10
C8 -0.62 0.76 -0.97
C9 -1.40 -0.05 -1.80
C10 -1.26 -1.43 -1.74
C11 -2.19 -2.23 -2.71
F12 -1.35 -2.68 -3.73
F13 -3.16 -1.70 -3.11
F14 -2.45 -3.43 -2.05
C15 -0.35 -2.01 -0.87
C16 0.42 -1.20 -0.05
H17 1.07 1.73 4.28
H18 0.54 0.02 2.65
H19 -0.53 1.34 2.19
H20 2.87 0.59 0.17
H21 1.60 2.88 0.98
H22 -0.71 1.83 -1.02
H23 -2.10 0.40 -2.48
H24 -0.26 -3.09 -0.82
H25 1.14 -1.65 0.63

Relaxed:
atom x y z
O1 1.85 2.94 2.89
C2 1.21 1.97 3.21
C3 0.52 1.04 2.25
C4 1.13 1.04 0.84
O5 2.42 0.50 1.01
O6 1.18 2.33 0.30
C7 0.30 0.18 -0.10
C8 -0.62 0.76 -0.97
C9 -1.40 -0.05 -1.80
C10 -1.26 -1.43 -1.74
C11 -2.06 -2.31 -2.66
F12 -1.35 -2.68 -3.73
F13 -3.16 -1.70 -3.11
F14 -2.45 -3.43 -2.05
C15 -0.35 -2.01 -0.87
C16 0.42 -1.20 -0.05
H17 1.07 1.73 4.28
H18 0.54 0.02 2.65
H19 -0.53 1.34 2.19
H20 2.87 0.59 0.17
H21 1.60 2.88 0.98
H22 -0.71 1.83 -1.02
H23 -2.10 0.40 -2.48
H24 -0.26 -3.09 -0.82
H25 1.14 -1.65 0.63

C=CO[C@@H](/C=C\C=O)CC(C)=O:

Relaxed:
atom x y z
C1 -2.15 -2.05 1.33
C2 -2.60 -0.80 1.19
O3 -1.95 0.29 0.73
C4 -0.59 0.11 0.31
C5 -0.57 -0.56 -1.03
C6 0.26 -1.53 -1.45
C7 1.28 -2.20 -0.63
O8 1.99 -3.07 -1.08
C9 -0.02 1.51 0.21
C10 1.49 1.53 0.07
C11 2.10 2.81 -0.43
O12 2.17 0.56 0.36
H13 -1.15 -2.36 1.06
H14 -2.81 -2.79 1.74
H15 -3.61 -0.53 1.47
H16 -0.05 -0.46 1.07
H17 -1.30 -0.16 -1.73
H18 0.19 -1.89 -2.47
H19 1.36 -1.90 0.42
H20 -0.26 2.06 1.13
H21 -0.48 2.06 -0.61
H22 1.83 2.94 -1.47
H23 1.70 3.66 0.13
H24 3.18 2.77 -0.33

1.38 eV higher:
atom x y z
C1 -2.15 -2.05 1.33
C2 -2.60 -0.80 1.19
O3 -1.95 0.29 0.73
C4 -0.59 0.11 0.31
C5 -0.57 -0.56 -1.03
C6 0.26 -1.53 -1.45
C7 1.28 -2.20 -0.63
O8 1.99 -3.07 -1.08
C9 -0.02 1.51 0.21
C10 1.49 1.53 0.07
C11 2.10 2.81 -0.43
O12 2.30 0.37 0.42
H13 -1.15 -2.36 1.06
H14 -2.81 -2.79 1.74
H15 -3.61 -0.53 1.47
H16 -0.05 -0.46 1.07
H17 -1.30 -0.16 -1.73
H18 0.19 -1.89 -2.47
H19 1.36 -1.90 0.42
H20 -0.26 2.06 1.13
H21 -0.48 2.06 -0.61
H22 1.83 2.94 -1.47
H23 1.70 3.66 0.13
H24 3.18 2.77 -0.33

CC(=C=O)c1ccc(C#N)cc1:

0.61 eV higher:
atom x y z
C1 1.47 -2.48 -0.20
C2 1.62 -1.02 0.03
C3 2.79 -0.52 0.27
O4 3.81 -0.10 0.43
C5 0.41 -0.09 0.03
C6 -0.84 -0.62 -0.21
C7 -1.94 0.21 -0.24
C8 -1.81 1.52 0.01
C9 -3.00 2.43 0.01
N10 -3.90 3.08 0.04
C11 -0.55 2.09 0.24
C12 0.56 1.27 0.26
H13 2.42 -2.96 -0.19
H14 1.05 -2.68 -1.22
H15 0.83 -2.95 0.59
H16 -0.99 -1.71 -0.38
H17 -2.95 -0.25 -0.37
H18 -0.43 3.14 0.43
H19 1.53 1.67 0.44

Relaxed:
atom x y z
C1 1.46 -2.50 -0.21
C2 1.59 -1.01 0.02
C3 2.79 -0.51 0.24
O4 3.85 -0.08 0.43
C5 0.42 -0.12 0.03
C6 -0.85 -0.64 -0.21
C7 -1.97 0.19 -0.20
C8 -1.83 1.55 0.03
C9 -2.98 2.40 0.03
N10 -3.91 3.09 0.04
C11 -0.56 2.09 0.26
C12 0.55 1.26 0.26
H13 2.43 -2.98 -0.18
H14 1.02 -2.69 -1.19
H15 0.83 -2.96 0.55
H16 -0.98 -1.70 -0.39
H17 -2.95 -0.23 -0.38
H18 -0.45 3.14 0.44
H19 1.53 1.69 0.44

COP(=O)(O)OC:

Relaxed:
atom x y z
C1 0.49 -1.76 1.32
O2 0.13 -1.08 0.10
P3 -0.55 0.33 0.22
O4 0.06 1.25 1.17
O5 -2.06 -0.02 0.51
O6 -0.60 0.79 -1.28
C7 0.60 1.31 -1.86
H8 1.05 -2.64 1.03
H9 1.09 -1.11 1.94
H10 -0.41 -2.06 1.85
H11 -2.47 0.66 1.05
H12 1.34 0.52 -1.97
H13 0.33 1.70 -2.83
H14 1.00 2.11 -1.24

5.69 eV higher:
atom x y z
C1 0.42 -1.78 1.39
O2 0.16 -1.03 -0.03
P3 -0.62 0.29 0.11
O4 0.19 1.28 1.06
O5 -2.06 0.05 0.52
O6 -0.83 0.76 -1.38
C7 0.68 1.31 -1.53
H8 0.99 -2.66 1.00
H9 1.04 -1.01 1.87
H10 -0.48 -2.12 1.89
H11 -2.41 0.73 1.06
H12 1.29 0.42 -2.04
H13 0.36 1.78 -2.80
H14 1.06 2.08 -1.51